Enthalpies of isomers, computed (gas phase, 298.15 K, machine-learned potential, ±1.6 kJ/mol)

**C16H24BrF2N3O**

| isomer | enthalpy above the lowest of these (kJ/mol) |
| --- | --- |
| NC(=O)[C@]1(Br)CCC[C@H]1/N=N/[C@@H]1CC[C@H](C(F)F)[C@H]2CC[C@H]2C1 | 0.0 |
| NC(=O)[C@]1(Br)CCC[C@H]1/N=N/[C@H]1CC[C@H](C(F)F)[C@@H]2CC[C@H]2C1 | 8.6 |
| NC(=O)[C@]1(Br)CCC[C@H]1/N=N/[C@H]1CC[C@H](C(F)F)[C@@H]2CC[C@@H]2C1 | 10.3 |
| NC(=O)[C@]1(Br)CCC[C@H]1/N=N/[C@H]1CC[C@@H](C(F)F)[C@H]2CC[C@@H]2C1 | 16.4 |

**C6H6N4**

| isomer | enthalpy above the lowest of these (kJ/mol) |
| --- | --- |
| N#CCc1nccc(N)n1 | 0.0 |
| N#Cc1cnc(CN)nc1 | 66.1 |
| N#Cc1ncc(CN)cn1 | 87.6 |
| N#Cc1cnc(CN)cn1 | 91.6 |
| Cc1cccnc1N=[N+]=[N-] | 156.6 |
| [N-]=[N+]=NCc1ccncc1 | 208.7 |